Bond lengths and angles, computed (gas phase, atoms numbered as in the SMILES, hydrogens last):

FC(F)(F)O/C=C\C=N/CCl

bond,length (Å)
F1-C2,1.314
C2-F3,1.332
C2-F4,1.331
C2-O5,1.354
O5-C6,1.377
C6=C7,1.335
C7-C8,1.459
C8=N9,1.280
N9-C10,1.442
C10-Cl11,1.796

angle,value (degrees)
F1-C2-F3,109.0
F1-C2-F4,109.1
F1-C2-O5,107.8
F3-C2-F4,107.2
F3-C2-O5,111.8
F4-C2-O5,111.9
C2-O5-C6,115.7
O5-C6-C7,120.5
C6-C7-C8,122.8
C7-C8-N9,127.5
C8-N9-C10,118.3
N9-C10-Cl11,112.2

FC(F)(F)O/C=C\C=N\CCl

bond,length (Å)
F1-C2,1.331
C2-F3,1.332
C2-F4,1.315
C2-O5,1.352
O5-C6,1.381
C6=C7,1.333
C7-C8,1.452
C8=N9,1.277
N9-C10,1.437
C10-Cl11,1.784

angle,value (degrees)
F1-C2-F3,107.1
F1-C2-F4,109.0
F1-C2-O5,111.9
F3-C2-F4,109.0
F3-C2-O5,111.9
F4-C2-O5,107.8
C2-O5-C6,115.7
O5-C6-C7,120.2
C6-C7-C8,123.9
C7-C8-N9,120.1
C8-N9-C10,115.5
N9-C10-Cl11,109.4

O=C(O)[C@@H](F)CC(F)F

bond,length (Å)
O1=C2,1.196
C2-O3,1.347
C2-C4,1.516
C4-F5,1.374
C4-C6,1.516
C6-C7,1.506
C7-F8,1.361
C7-F9,1.356

angle,value (degrees)
O1-C2-O3,124.5
O1-C2-C4,125.6
O3-C2-C4,109.9
C2-C4-F5,108.6
C2-C4-C6,111.1
F5-C4-C6,109.2
C4-C6-C7,111.3
C6-C7-F8,109.6
C6-C7-F9,109.3
F8-C7-F9,107.2